Calculated bond dissociation enthalpies (gas phase, 298.15 K, some bonds left out, ±0.5 kcal/mol)

NCC1CC(C2CC2)CCC1=O:

bond  radicals formed                 bond dissociation enthalpy (kcal/mol)
C-N   [NH2] + [CH2]C1CC(C2CC2)CCC1=O  87.3
C-C   [CH2]N + O=C1[CH]CC(C2CC2)CC1   75.2
C-C   NCC1C[CH]CCC1=O + [CH]1CC1      98.6
N-H   [NH]CC1CC(C2CC2)CCC1=O + [H]    101.6
C-H   N[CH]C1CC(C2CC2)CCC1=O + [H]    92.3
C-H   NC[C]1CC(C2CC2)CCC1=O + [H]     90.0
C-H   NCC1[CH]C(C2CC2)CCC1=O + [H]    99.1
C-H   NCC1C[C](C2CC2)CCC1=O + [H]     97.2
C-H   NCC1CC([C]2CC2)CCC1=O + [H]     106.6
C-H   NCC1CC(C2[CH]C2)CCC1=O + [H]    108.9
C-H   NCC1CC(C2CC2)[CH]CC1=O + [H]    99.0
C-H   NCC1CC(C2CC2)C[CH]C1=O + [H]    93.7

C=CCc1ccc(CCO)cc1:

bond  radicals formed               bond dissociation enthalpy (kcal/mol)
C-C   [CH]=C + [CH2]c1ccc(CCO)cc1   88.2
C-C   [CH2]C=C + OCCc1cc[c]cc1      88.5
C-C   C=CCc1cc[c]cc1 + [CH2]CO      104.3
C-C   [CH2]c1ccc(CC=C)cc1 + [CH2]O  75.4
C-O   [CH2]Cc1ccc(CC=C)cc1 + [OH]   95.7
C-H   [CH]=CCc1ccc(CCO)cc1 + [H]    111.3
C-H   C=[C]Cc1ccc(CCO)cc1 + [H]     107.8
C-H   C=C[CH]c1ccc(CCO)cc1 + [H]    81.6
C-H   C=CCc1[c]cc(CCO)cc1 + [H]     112.6
C-H   C=CCc1c[c]c(CCO)cc1 + [H]     112.6
C-H   C=CCc1ccc([CH]CO)cc1 + [H]    89.8
C-H   C=CCc1ccc(C[CH]O)cc1 + [H]    95.3
O-H   C=CCc1ccc(CC[O])cc1 + [H]     105.8

Nc1nc2ccc(S)cc2[nH]1:

bond  radicals formed                bond dissociation enthalpy (kcal/mol)
C-N   [NH2] + Sc1ccc2n[c][nH]c2c1    111.9
C-S   Nc1nc2cc[c]cc2[nH]1 + [SH]     87.9
N-H   [NH]c1nc2ccc(S)cc2[nH]1 + [H]  85.9
C-H   Nc1nc2[c]cc(S)cc2[nH]1 + [H]   114.4
C-H   Nc1nc2c[c]c(S)cc2[nH]1 + [H]   113.3
S-H   Nc1nc2ccc([S])cc2[nH]1 + [H]   77.1
C-H   Nc1nc2ccc(S)[c]c2[nH]1 + [H]   113.9
N-H   NC1=Nc2ccc(S)cc2[N]1 + [H]     84.7

N#CC(N)CN:

bond  radicals formed       bond dissociation enthalpy (kcal/mol)
C-C   [C]#N + N[CH]CN       112.3
C-N   N#C[CH]CN + [NH2]     79.6
C-C   N#C[CH]N + [CH2]N     68.9
C-N   [CH2]C(N)C#N + [NH2]  89.1
C-H   N#C[C](N)CN + [H]     82.7
N-H   N#CC([NH])CN + [H]    103.8
C-H   N#CC(N)[CH]N + [H]    92.4
N-H   N#CC(N)C[NH] + [H]    101.3

NC(N)C(=O)OCCc1ccccc1:

bond  radicals formed                   bond dissociation enthalpy (kcal/mol)
C-N   [NH2] + N[CH]C(=O)OCCc1ccccc1     70.3
C-C   N[CH]N + O=[C]OCCc1ccccc1         86.2
C-O   NC(N)[C]=O + [O]CCc1ccccc1        100.6
C-C   [CH2]OC(=O)C(N)N + [CH2]c1ccccc1  79.2
C-C   [CH2]COC(=O)C(N)N + [c]1ccccc1    105.2
N-H   [NH]C(N)C(=O)OCCc1ccccc1 + [H]    102.4
C-H   N[C](N)C(=O)OCCc1ccccc1 + [H]     75.7
C-H   NC(N)C(=O)O[CH]Cc1ccccc1 + [H]    99.2
C-H   NC(N)C(=O)OC[CH]c1ccccc1 + [H]    90.7
C-H   NC(N)C(=O)OCCc1[c]cccc1 + [H]     112.7
C-H   NC(N)C(=O)OCCc1c[c]ccc1 + [H]     112.7
C-H   NC(N)C(=O)OCCc1cc[c]cc1 + [H]     113.1

CC(=O)c1c[nH]c2cc(C(C)C)ccc12:

bond  radicals formed                          bond dissociation enthalpy (kcal/mol)
C-C   [CH3] + CC(C)c1ccc2c([C]=O)c[nH]c2c1     84.2
C-C   C[C]=O + CC(C)c1ccc2[c]c[nH]c2c1         107.8
C-C   CC(=O)c1c[nH]c2c[c]ccc12 + C[CH]C        100.9
C-C   C[CH]c1ccc2c(C(C)=O)c[nH]c2c1 + [CH3]    75.9
C-H   [CH2]C(=O)c1c[nH]c2cc(C(C)C)ccc12 + [H]  96.6
C-H   CC(=O)c1[c][nH]c2cc(C(C)C)ccc12 + [H]    118.7
N-H   CC(=O)C1=C[N]c2cc(C(C)C)ccc21 + [H]      92.6
C-H   CC(=O)c1c[nH]c2[c]c(C(C)C)ccc12 + [H]    113.2
C-H   C[C](C)c1ccc2c(C(C)=O)c[nH]c2c1 + [H]    86.5
C-H   [CH2]C(C)c1ccc2c(C(C)=O)c[nH]c2c1 + [H]  101.5
C-H   CC(=O)c1c[nH]c2cc(C(C)C)[c]cc12 + [H]    112.2
C-H   CC(=O)c1c[nH]c2cc(C(C)C)c[c]c12 + [H]    112.9

CS(=O)(=O)CCOO:

bond  radicals formed           bond dissociation enthalpy (kcal/mol)
C-S   [CH3] + O=[S](=O)CCOO     72.0
C-S   C[S](=O)=O + [CH2]COO     73.5
C-O   [CH2]CS(C)(=O)=O + [O]O   70.0
O-O   CS(=O)(=O)CC[O] + [OH]    45.2
C-H   [CH2]S(=O)(=O)CCOO + [H]  104.5
C-H   CS(=O)(=O)[CH]COO + [H]   99.8
O-H   CS(=O)(=O)CCO[O] + [H]    87.1